**Heats of reaction, calculated (gas phase, 298.15 K, ±0.03 eV)**

| reaction | type | heat of reaction (eV) | Gibbs energy of reaction (eV) |
| --- | --- | --- | --- |
| NCC1CCC(C(F)(F)F)CC1 + methane (C) → CC1CCC(CN)CC1 + fluoroform (FC(F)F) | exchange of groups with methane | 0.436 | 0.361 |
| NCC1CCC(C(F)(F)F)CC1 + methane (C) → CC1CCC(C(F)(F)F)CC1 + methylamine (CN) | exchange of groups with methane | 0.183 | 0.102 |
| NCC1CCC(C=O)CC1 + methylamine (CN) → CN=CC1CCC(CN)CC1 + water (O) | imine formation with methylamine | -0.095 | -0.023 |
| NCC1CCC(C=O)CC1 + hydroxylamine (NO) → NCC1CCC(C=NO)CC1 + water (O) | oxime formation | -0.535 | -0.466 |